**Computed bond strengths of NC(=O)CNC(=O)NCBr (isolated molecules, 298.15 K, ±0.5 kcal/mol)**

bond	radicals formed	bond dissociation enthalpy (kcal/mol)
C-Br	[CH2]NC(=O)NCC(N)=O + [Br]	65.2
C-C	N[C]=O + [CH2]NC(=O)NCBr	83.1
C-H	NC(=O)[CH]NC(=O)NCBr + [H]	84.5
C-N	[CH2]C(N)=O + [NH]C(=O)NCBr	90.4
C-N	[NH]C(=O)NCC(N)=O + [CH2]Br	91.8
C-N	NC(=O)CN[C]=O + [NH]CBr	95.8
C-N	[NH]CC(N)=O + O=[C]NCBr	95.8
C-H	NC(=O)CNC(=O)N[CH]Br + [H]	96.8
C-N	[NH2] + O=[C]CNC(=O)NCBr	101.9
N-H	NC(=O)C[N]C(=O)NCBr + [H]	103.7
N-H	NC(=O)CNC(=O)[N]CBr + [H]	104.1
N-H	[NH]C(=O)CNC(=O)NCBr + [H]	113.5